# Conformers (calculated, isolated molecules, atoms numbered as in the SMILES, hydrogens last, machine-learned potential, ±0.1 kcal/mol)

## CSc1cc(N[C@]2(NN)CCCS2)cc(S(N)(=O)=O)c1

conformer,shape,ΔE (kcal/mol)
1,C1-S2-C3-C4 180°; C4-C5-N6-C7 151°; C5-N6-C7-N8 79°; N6-C7-N8-N9 177°; C7-N8-N9-H27 -81°,0.00
2,C1-S2-C3-C4 -3°; C4-C5-N6-C7 -38°; C5-N6-C7-N8 -45°; N6-C7-N8-N9 -46°; C7-N8-N9-H27 -153°,0.01
3,C1-S2-C3-C4 -177°; C4-C5-N6-C7 21°; C5-N6-C7-N8 -68°; N6-C7-N8-N9 -60°; C7-N8-N9-H27 83°,1.37
4,C1-S2-C3-C4 -88°; C4-C5-N6-C7 153°; C5-N6-C7-N8 79°; N6-C7-N8-N9 177°; C7-N8-N9-H27 159°,1.45
5,C1-S2-C3-C4 177°; C4-C5-N6-C7 -150°; C5-N6-C7-N8 169°; N6-C7-N8-N9 -43°; C7-N8-N9-H27 -135°,1.55

## CO[C@H]1CCC[C@@H]1C(C)=O

conformer,shape,ΔE (kcal/mol)
1,C1-O2-C3-C4 68°; C6-C7-C8-C9 169°,0.00
2,C1-O2-C3-C4 80°; C6-C7-C8-C9 77°,0.38
3,C1-O2-C3-C4 167°; C6-C7-C8-C9 90°,0.65
4,C1-O2-C3-C4 71°; C6-C7-C8-C9 87°,0.82
5,C1-O2-C3-C4 165°; C6-C7-C8-C9 70°,1.28

## COc1ccc(-c2cccs2)[nH]1

conformer,shape,ΔE (kcal/mol)
1,C1-O2-C3-C4 0°; C5-C6-C7-C8 180°,0.00
2,C1-O2-C3-C4 0°; C5-C6-C7-C8 1°,0.31
3,C1-O2-C3-C4 180°; C5-C6-C7-C8 179°,3.86

## COCC(=O)NCc1ccc(C#N)cc1

conformer,shape,ΔE (kcal/mol)
1,C1-O2-C3-C4 179°; O2-C3-C4-O5 179°; C3-C4-N6-C7 -179°; C4-N6-C7-C8 92°; N6-C7-C8-C9 114°,0.00
2,C1-O2-C3-C4 179°; O2-C3-C4-O5 179°; C3-C4-N6-C7 178°; C4-N6-C7-C8 -90°; N6-C7-C8-C9 -106°,0.01
3,C1-O2-C3-C4 179°; O2-C3-C4-O5 178°; C3-C4-N6-C7 180°; C4-N6-C7-C8 -95°; N6-C7-C8-C9 63°,0.01
4,C1-O2-C3-C4 79°; O2-C3-C4-O5 -158°; C3-C4-N6-C7 -174°; C4-N6-C7-C8 88°; N6-C7-C8-C9 -76°,0.54
5,C1-O2-C3-C4 -83°; O2-C3-C4-O5 166°; C3-C4-N6-C7 -174°; C4-N6-C7-C8 88°; N6-C7-C8-C9 -74°,0.77

## CP(C)[C@H]1[C@H]([N+](=O)[O-])[C@H](O)[C@H](C(=O)O)[C@@]1(OCCl)C(=O)O

conformer,shape,ΔE (kcal/mol)
1,C1-P2-C4-C5 60°; C4-C5-N6-O7 -18°; C5-C9-O10-H31 -69°; C9-C11-C12-O13 -148°; C11-C12-O14-H33 178°; hydrogen bond O10-H···O16 2.05 Å,0.00
2,C1-P2-C4-C5 67°; C4-C5-N6-O7 141°; C5-C9-O10-H31 -64°; C9-C11-C12-O13 -40°; C11-C12-O14-H33 175°; hydrogen bond O10-H···O13 2.05 Å,0.52
3,C1-P2-C4-C5 68°; C4-C5-N6-O7 170°; C5-C9-O10-H31 59°; C9-C11-C12-O13 -73°; C11-C12-O14-H33 -176°; hydrogen bond O10-H···O7 2.18 Å,2.27
4,C1-P2-C4-C5 71°; C4-C5-N6-O7 141°; C5-C9-O10-H31 -68°; C9-C11-C12-O13 -32°; C11-C12-O14-H33 7°; hydrogen bond O10-H···O13 1.96 Å,2.93
5,C1-P2-C4-C5 67°; C4-C5-N6-O7 -9°; C5-C9-O10-H31 59°; C9-C11-C12-O13 125°; C11-C12-O14-H33 -179°; hydrogen bond O10-H···O8 2.19 Å,2.98

## CP(C)[C@H]1[C@H]([N+](=O)[O-])[C@H](O)[C@@H](C(=O)O)[C@@]1(OCCl)C(=O)O

conformer,shape,ΔE (kcal/mol)
1,C1-P2-C4-C5 168°; C4-C5-N6-O7 -18°; C5-C9-O10-H31 73°; C9-C11-C12-O13 115°; C11-C12-O14-H33 -179°,0.00
2,C1-P2-C4-C5 64°; C4-C5-N6-O7 -46°; C5-C9-O10-H31 -179°; C9-C11-C12-O13 -31°; C11-C12-O14-H33 178°; hydrogen bond O10-H···O13 2.22 Å,2.84
3,C1-P2-C4-C5 -173°; C4-C5-N6-O7 -14°; C5-C9-O10-H31 71°; C9-C11-C12-O13 115°; C11-C12-O14-H33 -179°,3.12
4,C1-P2-C4-C5 86°; C4-C5-N6-O7 125°; C5-C9-O10-H31 40°; C9-C11-C12-O13 8°; C11-C12-O14-H33 180°; hydrogen bond O10-H···O8 1.97 Å,3.64
5,C1-P2-C4-C5 -12°; C4-C5-N6-O7 116°; C5-C9-O10-H31 -66°; C9-C11-C12-O13 -80°; C11-C12-O14-H33 -177°; hydrogen bond O10-H···O8 2.20 Å,4.25